Calculated geometry (gas phase, Å, at the energy minimum):

26
C10H11N3O2
C 0.9717 0.3333 0.0799
H -0.6405 1.0009 -2.6326
C 2.0451 1.8248 1.7479
H 0.0195 -2.7253 -2.3365
H 1.3780 -1.9479 -1.5145
C -0.0567 0.9349 2.3585
C 0.1285 1.6564 3.5479
N -2.2220 -0.4786 2.2258
O -0.2388 -0.0802 -0.2547
H -2.2681 -1.6544 -2.3288
H -0.6171 1.6199 4.3295
H -2.2255 -1.6487 -0.5561
C -0.1157 0.0483 -2.6939
C -0.4750 -0.8245 -1.5052
N 1.1892 2.4098 3.7973
N 2.1611 2.4973 2.8866
H 2.8655 1.9225 1.0516
H 0.0659 -2.6869 -0.5729
H 0.9535 0.2288 -2.7493
C 0.9504 1.0248 1.4108
C -1.9676 -1.0852 -1.4507
H -0.4342 -0.4565 -3.6053
C 0.3073 -2.1248 -1.4743
H -2.5177 -0.1460 -1.4372
C -1.2461 0.1441 2.2307
O 1.9894 0.2133 -0.5547
SMILES: CC(C)(C)OC(=O)c1cnncc1C#N